Calculated geometry and vibrations of CC(=O)O[C@@H]1O[C@@H]1B(O)O, C4H7BO5 (gas phase, Å, at the energy minimum)

Frequencies (harmonic, cm-1): 37, 55, 73, 83, 115, 183, 213, 367, 377, 411, 501, 539, 574, 607, 644, 663, 680, 783, 818, 936, 940, 1010, 1026, 1053, 1064, 1073, 1136, 1158, 1250, 1273, 1322, 1407, 1422, 1455, 1480, 1487, 1487, 1825, 3068, 3144, 3151, 3186, 3201, 3816, 3857
Zero-point energy: 78.5 kcal/mol
Entropy at 298.15 K (vibrations below 60 cm^-1 counted as 60): 429.4 J/(mol K)
Rotational constants (GHz): 2.482, 0.791, 0.693

17
C4H7BO5
C -1.2530 1.0377 -2.3646
C 0.0570 1.1004 -1.6458
O 1.0833 1.5497 -2.0714
O -0.0587 0.5586 -0.3980
C 1.1195 0.5488 0.3550
O 1.8457 -0.6395 0.3209
C 1.1162 -0.2825 1.5532
B -0.1006 -1.2313 1.8602
O -0.4229 -2.2296 1.0033
O -0.7979 -1.0392 3.0068
H -1.1729 1.5675 -3.3064
H -1.5095 -0.0046 -2.5452
H -2.0370 1.4680 -1.7465
H 1.6935 1.4595 0.2676
H 1.7716 0.0367 2.3551
H 0.1788 -2.2285 0.2524
H -1.5131 -1.6717 3.1032